Computed geometry and vibrations (isolated molecules, Å, at the energy minimum):

**O=C(C[SiH3])OC(=O)CC1CC1, C7H12O3Si**

23
C7H12O3Si
H 2.097 -0.563 -1.934
O -1.142 -0.672 -1.188
H -3.275 0.490 2.724
C 0.041 -0.866 -1.917
O -1.136 1.576 -1.432
H 0.711 0.823 0.439
H -3.309 1.452 -0.064
H 1.989 -1.987 0.266
C 2.769 0.070 0.565
H -1.368 -0.819 2.037
H 2.988 0.725 1.394
H 1.378 -1.176 1.778
C 1.237 -0.041 -1.518
O 0.044 -1.733 -2.733
C 1.806 -1.062 0.794
H -3.342 -0.327 -0.136
C -1.596 0.589 -0.929
H -1.213 1.582 2.115
Si -2.103 0.441 1.832
H 1.157 0.929 -2.006
H 3.595 -0.101 -0.110
C 1.391 0.124 -0.027
C -2.718 0.546 0.051

Vibrational wavenumbers, cm⁻¹: 29, 43, 64, 71, 81, 134, 146, 184, 210, 324, 356, 377, 454, 522, 546, 555, 619, 667, 712, 775, 787, 817, 834, 845, 887, 912, 935, 956, 963, 970, 978, 1023, 1054, 1082, 1111, 1119, 1147, 1188, 1191, 1204, 1235, 1268, 1289, 1330, 1423, 1450, 1462, 1477, 1520, 1802, 1848, 2262, 2270, 2275, 3073, 3076, 3126, 3142, 3144, 3149, 3173, 3230, 3244
Zero-point energy: 4.844 eV
Entropy at 298.15 K (vibrations below 60 cm^-1 counted as 60): 472.8 J/(mol K)
Rotational constants (GHz): 1.130, 0.747, 0.551

**CSc1cccc(C(=O)OCC#N)c1, C10H9NO2S**

23
C10H9NO2S
H 0.815 -3.399 -1.056
C 0.853 -2.404 -0.637
C -0.266 -1.579 -0.707
C 2.019 -1.960 -0.036
H 2.884 -2.607 0.011
O -1.351 1.741 0.282
C -0.193 -0.302 -0.160
C 0.978 0.155 0.449
H 4.237 1.804 2.240
O -2.412 0.114 -0.837
H -1.176 -1.919 -1.175
H 0.980 1.153 0.857
H 2.515 1.506 2.528
H 3.070 2.112 0.943
S 3.621 -0.217 1.248
C -3.523 1.004 -0.883
H -3.241 1.945 -1.353
C -1.340 0.635 -0.194
C 3.309 1.467 1.786
C 2.093 -0.672 0.514
N -5.417 -0.144 -2.277
H -3.883 1.219 0.121
C -4.572 0.348 -1.663

Vibrational wavenumbers, cm⁻¹: 22, 51, 66, 70, 104, 132, 172, 202, 227, 254, 296, 302, 348, 360, 421, 427, 474, 511, 578, 668, 690, 737, 758, 760, 822, 880, 912, 937, 976, 985, 991, 1000, 1013, 1023, 1048, 1111, 1125, 1159, 1192, 1266, 1289, 1314, 1345, 1362, 1404, 1460, 1477, 1493, 1498, 1509, 1625, 1638, 1781, 2311, 3048, 3081, 3129, 3140, 3151, 3181, 3202, 3224, 3227
Zero-point energy: 4.647 eV
Entropy at 298.15 K (vibrations below 60 cm^-1 counted as 60): 493.7 J/(mol K)
Rotational constants (GHz): 1.584, 0.264, 0.227

**FC(F)[C@@H]1C[C@@H]2CNCN(Cc3cncc4cccnc34)[C@@H]2C1, C17H20F2N4**

43
C17H20F2N4
H 0.248 1.939 1.923
N -2.046 -1.233 1.929
N -0.189 0.025 1.123
C 0.152 -2.152 2.251
C 1.272 0.985 -3.070
F 0.754 -3.269 -1.848
H -1.651 3.242 1.211
H -1.335 0.566 2.804
C -1.244 -2.039 2.835
C 0.766 -0.794 1.881
H -0.931 3.091 -4.561
H -1.695 -3.027 2.934
C 1.203 -2.149 -1.209
C -1.376 3.055 0.179
H 0.472 -1.355 -1.341
C -0.399 2.537 -3.799
H 1.090 -0.254 2.786
N 0.978 1.115 -1.794
C -1.766 3.583 -2.003
H -1.182 -1.592 3.839
C -0.032 1.968 -1.471
C -1.474 0.088 1.808
C 1.491 -2.459 0.233
N -2.078 3.767 -0.744
H -2.999 -1.162 2.253
H 2.279 -0.414 0.331
C -0.744 2.704 -2.441
H 1.382 1.325 0.715
H 0.236 -4.025 1.126
C 1.952 -1.202 1.005
H 2.272 -3.220 0.234
H 0.919 1.507 -5.138
C 0.329 1.387 0.972
C 0.219 -2.951 0.949
C -0.381 2.153 -0.106
H -2.147 0.713 1.224
H 0.813 -2.606 2.994
H 2.073 0.294 -3.302
H -0.664 -2.725 0.353
H 2.795 -1.455 1.649
C 0.613 1.672 -4.116
H -2.328 4.147 -2.740
F 2.351 -1.781 -1.855

Vibrational wavenumbers, cm⁻¹: 24, 45, 51, 70, 78, 98, 146, 161, 178, 188, 219, 244, 261, 303, 328, 360, 371, 396, 399, 423, 439, 449, 470, 478, 513, 527, 543, 561, 578, 618, 633, 656, 675, 724, 752, 797, 807, 825, 835, 844, 871, 882, 906, 924, 936, 951, 965, 973, 985, 987, 1007, 1009, 1020, 1046, 1056, 1067, 1084, 1088, 1101, 1115, 1124, 1127, 1149, 1162, 1166, 1183, 1200, 1219, 1238, 1247, 1258, 1268, 1279, 1282, 1296, 1305, 1318, 1328, 1334, 1338, 1352, 1362, 1368, 1384, 1385, 1399, 1402, 1408, 1419, 1445, 1449, 1451, 1481, 1486, 1489, 1499, 1504, 1507, 1517, 1534, 1622, 1627, 1656, 2802, 2928, 2940, 2944, 3037, 3060, 3066, 3074, 3077, 3097, 3117, 3118, 3129, 3131, 3146, 3164, 3173, 3183, 3212, 3552
Zero-point energy: 9.767 eV
Entropy at 298.15 K (vibrations below 60 cm^-1 counted as 60): 575.0 J/(mol K)
Rotational constants (GHz): 0.375, 0.226, 0.160

**CC(C)(C)[C@@H](N)C(=O)NC[C@@H]1CO1, C9H18N2O2**

31
C9H18N2O2
H -1.729 3.338 -0.749
H 0.768 2.323 1.462
C 0.416 -3.393 1.145
H -1.464 -0.379 -0.618
H -2.566 0.986 -0.456
C -0.949 -2.970 1.433
H 0.880 -0.780 1.394
C -0.527 1.550 -2.249
H 2.397 -2.804 0.661
H 0.187 2.269 -2.654
H -1.299 -2.016 1.061
H -1.524 0.536 0.900
H -1.522 1.826 -2.601
C 0.906 1.163 -0.219
C -1.576 0.617 -0.186
H 2.007 1.281 1.498
C -0.506 1.566 -0.721
C 1.379 -2.564 0.342
H 1.302 -2.811 -0.716
H -0.271 0.570 -2.643
C -0.820 2.991 -0.258
O 0.077 -2.881 2.436
H -0.995 3.049 0.817
O 1.523 -0.644 -1.681
N 1.118 -1.155 0.489
C 1.217 -0.296 -0.549
H 0.626 -4.457 1.137
H -1.705 -3.719 1.628
H -0.014 3.678 -0.523
N 1.036 1.378 1.224
H 1.627 1.748 -0.802

Vibrational wavenumbers, cm⁻¹: 39, 52, 68, 86, 102, 172, 227, 229, 252, 262, 271, 298, 301, 325, 327, 361, 382, 389, 424, 463, 563, 586, 649, 688, 729, 786, 812, 856, 879, 912, 940, 953, 958, 969, 978, 1008, 1043, 1055, 1063, 1116, 1122, 1148, 1164, 1178, 1187, 1240, 1248, 1263, 1280, 1298, 1306, 1363, 1368, 1400, 1403, 1406, 1432, 1448, 1486, 1495, 1497, 1508, 1510, 1518, 1529, 1536, 1555, 1664, 1732, 3007, 3023, 3026, 3028, 3033, 3098, 3101, 3104, 3105, 3107, 3112, 3125, 3139, 3143, 3224, 3509, 3591, 3598
Zero-point energy: 7.435 eV
Entropy at 298.15 K (vibrations below 60 cm^-1 counted as 60): 498.3 J/(mol K)
Rotational constants (GHz): 1.320, 0.473, 0.441